## Bonds broken and formed, computed (gas phase, 298.15 K, bond dissociation enthalpies in kcal/mol, from a machine-learned potential, ±0.6 kcal/mol)

CC(=O)Oc1cscc1C1CC1 + N -> CC(N)=O + Oc1cscc1C1CC1; broken C-O in CC(=O)Oc1cscc1C1CC1 70.7, N-H in N 107.2; formed C-N in CC(N)=O 98.0, O-H in Oc1cscc1C1CC1 81.3; ΔH 177.9 - 179.3 = -1.4 kcal/mol